Computed electron affinities of radicals (gas phase, 298.15 K, ±1.8 kJ/mol):

radical          anion             electron affinity (kJ/mol)
C1=CN=C[N]1      c1c[n-]cn1        252
CCc1cnc([O])cn1  CCc1cnc([O-])cn1  278